Enthalpies of homolysis (computed, gas phase, 298.15 K, some bonds left out, ±0.5 kcal/mol):

CS(=O)(=O)CBC1CO1

| bond | radicals formed | enthalpy of homolysis (kcal/mol) |
| --- | --- | --- |
| C-B | [BH]CS(C)(=O)=O + [CH]1CO1 | 110.0 |
| C-B | [CH2]S(C)(=O)=O + [BH]C1CO1 | 109.3 |
| B-H | CS(=O)(=O)C[B]C1CO1 + hydrogen atom, [H] | 105.3 |
| C-H | CS(=O)(=O)CBC1[CH]O1 + hydrogen atom, [H] | 104.2 |
| C-H | CS(=O)(=O)[CH]BC1CO1 + hydrogen atom, [H] | 96.4 |
| C-H | CS(=O)(=O)CB[C]1CO1 + hydrogen atom, [H] | 86.2 |
| C-S | methyl radical, [CH3] + O=[S](=O)CBC1CO1 | 71.8 |
| C-S | C[S](=O)=O + [CH2]BC1CO1 | 66.3 |

CS(=O)(=O)CBN

| bond | radicals formed | enthalpy of homolysis (kcal/mol) |
| --- | --- | --- |
| B-N | [BH]CS(C)(=O)=O + amino radical, [NH2] | 143.9 |
| N-H | CS(=O)(=O)CB[NH] + hydrogen atom, [H] | 117.3 |
| C-B | [CH2]S(C)(=O)=O + [BH]N | 110.7 |
| B-H | CS(=O)(=O)C[B]N + hydrogen atom, [H] | 105.8 |
| C-H | [CH2]S(=O)(=O)CBN + hydrogen atom, [H] | 104.6 |
| C-H | CS(=O)(=O)[CH]BN + hydrogen atom, [H] | 97.3 |
| C-S | methyl radical, [CH3] + NBC[S](=O)=O | 71.7 |
| C-S | C[S](=O)=O + [CH2]BN | 70.9 |

CS(=O)(=O)CBc1cccs1

| bond | radicals formed | enthalpy of homolysis (kcal/mol) |
| --- | --- | --- |
| C-B | [BH]CS(C)(=O)=O + [c]1cccs1 | 131.0 |
| C-H | CS(=O)(=O)CBc1cc[c]s1 + hydrogen atom, [H] | 117.1 |
| C-H | CS(=O)(=O)CBc1c[c]cs1 + hydrogen atom, [H] | 116.0 |
| C-H | CS(=O)(=O)CBc1[c]ccs1 + hydrogen atom, [H] | 114.9 |
| C-B | [CH2]S(C)(=O)=O + [BH]c1cccs1 | 107.0 |
| C-H | [CH2]S(=O)(=O)CBc1cccs1 + hydrogen atom, [H] | 104.6 |
| B-H | CS(=O)(=O)C[B]c1cccs1 + hydrogen atom, [H] | 104.0 |
| C-H | CS(=O)(=O)[CH]Bc1cccs1 + hydrogen atom, [H] | 95.3 |
| C-S | methyl radical, [CH3] + O=[S](=O)CBc1cccs1 | 71.5 |
| C-S | C[S](=O)=O + [CH2]Bc1cccs1 | 65.0 |

CS(=O)BCc1ccc(Cl)cc1

| bond | radicals formed | enthalpy of homolysis (kcal/mol) |
| --- | --- | --- |
| C-H | CS(=O)BCc1c[c]c(Cl)cc1 + hydrogen atom, [H] | 114.4 |
| C-H | CS(=O)BCc1[c]cc(Cl)cc1 + hydrogen atom, [H] | 113.0 |
| B-H | CS(=O)[B]Cc1ccc(Cl)cc1 + hydrogen atom, [H] | 104.2 |
| C-Cl | CS(=O)BCc1cc[c]cc1 + chlorine atom, [Cl] | 97.0 |
| C-C | [CH2]BS(C)=O + Clc1cc[c]cc1 | 95.9 |
| C-B | [BH]S(C)=O + [CH2]c1ccc(Cl)cc1 | 94.3 |
| B-S | C[S]=O + [BH]Cc1ccc(Cl)cc1 | 70.6 |
| C-S | methyl radical, [CH3] + O=[S]BCc1ccc(Cl)cc1 | 50.6 |